## Proton affinities, calculated (isolated molecules, 298.15 K, ±2 kJ/mol)

### O=C(O)c1ccc(C(F)F)cc1

ion formed: atom | proton affinity (kJ/mol)
OC(=[OH+])c1ccc(C(F)F)cc1: O | 807.2

### COc1cccnc1-c1ccccc1

COc1ccc[nH+]c1-c1ccccc1: N | 972.6
C[OH+]c1cccnc1-c1ccccc1: O | 803.4

### CSc1cc(C(C)C)on1

CSc1cc(C(C)C)o[nH+]1: N | 899.3
C[SH+]c1cc(C(C)C)on1: S | 803.5

### CC(CS)OO

CC(C[SH2+])OO: S | 816.0
CC(CS)[OH+]O: O | 793.5

### COS(=O)(=O)OCCC(C)=O

COS(=O)(=O)OCCC(C)=[OH+]: O | 856.4